# Reaction enthalpies from bond strengths (computed, gas phase, 298.15 K, bond dissociation enthalpies in kcal/mol, ±0.5 kcal/mol)

CC(=O)NC1COC(Br)C1 + CCl -> CNC(C)=O + ClC1COC(Br)C1
Broken: N-C in CC(=O)NC1COC(Br)C1 95.3, C-Cl in CCl 83.6
Formed: N-C in CNC(C)=O 94.3, C-Cl in ClC1COC(Br)C1 81.7
ΔH = 178.9 - 176.0 = 2.9 kcal/mol